One bond to hydrogen stretched or pressed: calculated positions (Å) and forces (kJ/mol/Å, ±0.9); atoms in the order of the SMILES, hydrogens last

| molecule | bond | relaxed length (Å) | length (Å) | force on H, away from its neighbour (kJ/mol/Å) | energy above the relaxed shape (kJ/mol) |
| --- | --- | --- | --- | --- | --- |
| CS/C=C\N(C)CCc1ccccc1 | C14–H31 | 1.084 | 1.300 | -396.7 | 52.6 |
| COC(=O)/N=C/C=C/Br | C8–H15 | 1.080 | 1.404 | -460.3 | 100.9 |
| CP(C)Cc1cccc(CCl)c1 | C6–H21 | 1.081 | 1.406 | -454.8 | 99.3 |
| O=S(=O)(O)O[C@H]1CCC[C@@H](c2ccccc2)C1 | C14–H29 | 1.081 | 1.297 | -404.0 | 53.5 |
| NC[C@H]1C(=O)OC[C@H]1F | C7–H15 | 1.090 | 0.960 | 613.1 | 35.2 |
| [SiH3][C@H]1CC[C@H]1Br | C2–H10 | 1.090 | 1.309 | -369.6 | 49.7 |
| C=C/C=C(\C(=O)CC)c1ccco1 | C8–H22 | 1.088 | 1.414 | -438.4 | 96.7 |

**CS/C=C\N(C)CCc1ccccc1**

{"atoms": ["C", "S", "C", "C", "N", "C", "C", "C", "C", "C", "C", "C", "C", "C", "H", "H", "H", "H", "H", "H", "H", "H", "H", "H", "H", "H", "H", "H", "H", "H", "H"],
 "positions": [[3.887, -0.963, -1.169], [2.916, -2.03, -0.084], [1.484, -2.219, -1.075], [0.179, -2.067, -0.741], [-0.442, -1.652, 0.401], [-1.891, -1.583, 0.423], [0.255, -0.965, 1.468], [0.763, 0.433, 1.085], [-0.325, 1.318, 0.554], [-0.579, 1.376, -0.817], [-1.639, 2.128, -1.314], [-2.458, 2.839, -0.444], [-2.207, 2.8, 0.923], [-1.147, 2.046, 1.415], [4.865, -0.836, -0.708], [3.411, 0.007, -1.285], [4.01, -1.433, -2.142], [1.665, -2.618, -2.065], [-0.524, -2.362, -1.511], [-2.293, -2.186, -0.387], [-2.26, -0.561, 0.316], [-2.264, -1.99, 1.364], [-0.444, -0.883, 2.302], [1.105, -1.563, 1.797], [1.55, 0.317, 0.34], [1.22, 0.876, 1.972], [0.054, 0.816, -1.494], [-1.823, 2.159, -2.379], [-3.281, 3.424, -0.829], [-2.833, 3.358, 1.605], [-0.915, 2.014, 2.694]],
 "forces": [[0.3, -2.1, 2.4], [0.3, 0.6, -0.2], [-1.4, -1.5, -1.0], [0.2, -0.3, -1.4], [-1.5, -0.7, 0.2], [0.5, -2.5, -2.1], [1.5, 1.1, -1.3], [4.8, -5.2, -2.7], [6.3, -0.4, 25.2], [-4.1, 4.3, 0.7], [1.4, -1.1, -2.4], [2.4, -3.2, -3.9], [0.9, 3.2, 27.1], [62.7, -10.3, 341.6], [0.7, -0.1, 0.3], [-1.2, 2.3, -0.6], [0.2, 0.1, -1.7], [-0.4, 0.3, 1.2], [0.8, 0.4, 0.7], [0.6, 1.0, 1.4], [-0.8, 1.3, -0.3], [0.3, 0.0, 1.0], [-0.9, 0.9, 0.7], [0.2, 0.5, 0.2], [-2.2, -0.2, 0.9], [-1.0, 2.2, 0.4], [0.3, -0.4, 1.5], [0.1, 0.3, 1.0], [0.3, 0.3, 1.9], [-0.5, 0.2, -0.8], [-70.8, 8.7, -390.2]]}

**COC(=O)/N=C/C=C/Br**

{"atoms": ["C", "O", "C", "O", "N", "C", "C", "C", "Br", "H", "H", "H", "H", "H", "H"],
 "positions": [[-2.441, 2.446, -0.171], [-1.973, 1.161, 0.254], [-0.726, 0.889, -0.117], [-0.026, 1.639, -0.753], [-0.381, -0.404, 0.36], [0.803, -0.77, 0.037], [1.305, -2.064, 0.455], [2.542, -2.437, 0.117], [3.276, -4.084, 0.609], [-1.807, 3.23, 0.233], [-2.436, 2.506, -1.256], [-3.451, 2.528, 0.214], [1.454, -0.122, -0.553], [0.652, -2.697, 1.038], [3.408, -1.633, -0.642]],
 "forces": [[-2.9, -1.9, 0.3], [0.2, 0.8, -0.7], [1.0, -0.9, 0.0], [0.2, 0.8, -0.8], [-3.5, 0.0, 2.0], [-4.6, 0.9, 1.5], [19.5, 31.4, -23.0], [272.7, 218.1, -223.0], [1.2, 14.0, -7.1], [0.6, 1.5, 0.9], [0.1, 0.1, -0.1], [2.2, -0.4, -0.5], [2.3, -2.6, 0.4], [2.8, -6.4, 1.8], [-291.6, -255.5, 248.3]]}

**CP(C)Cc1cccc(CCl)c1**

{"atoms": ["C", "P", "C", "C", "C", "C", "C", "C", "C", "C", "Cl", "C", "H", "H", "H", "H", "H", "H", "H", "H", "H", "H", "H", "H", "H", "H"],
 "positions": [[-0.999, -0.652, -2.347], [-1.362, 1.137, -2.17], [-2.659, 1.04, -0.874], [0.102, 1.712, -1.169], [0.415, 0.936, 0.072], [-0.15, 1.285, 1.301], [0.107, 0.535, 2.442], [0.934, -0.58, 2.374], [1.516, -0.937, 1.16], [2.4, -2.137, 1.068], [1.475, -3.586, 0.533], [1.253, -0.177, 0.023], [-0.136, -0.794, -2.996], [-0.813, -1.146, -1.393], [-1.856, -1.125, -2.828], [-2.36, 0.423, -0.026], [-2.905, 2.041, -0.521], [-3.556, 0.614, -1.323], [-0.096, 2.758, -0.929], [0.952, 1.7, -1.853], [-0.985, 2.413, 1.38], [-0.335, 0.821, 3.386], [1.132, -1.17, 3.26], [3.19, -2.002, 0.336], [2.832, -2.393, 2.03], [1.71, -0.459, -0.919]],
 "forces": [[0.3, -0.6, 1.0], [-2.0, 0.7, 0.5], [1.7, 0.4, -1.1], [2.8, -3.0, -1.9], [-23.9, 37.0, -8.9], [-228.0, 307.7, 24.8], [-23.1, 26.8, 11.6], [2.7, 0.1, -7.8], [1.0, -3.4, -0.4], [-0.3, -0.1, 1.0], [-0.2, 1.1, -0.2], [0.7, -2.6, 9.4], [0.5, -0.1, -0.6], [-0.7, 0.2, -0.4], [0.3, 0.1, -0.1], [-0.4, 1.0, 0.3], [0.0, -1.2, 0.4], [-1.6, -0.9, -1.4], [0.2, -0.9, 2.5], [0.0, -0.8, -0.9], [271.0, -364.3, -26.2], [1.6, -1.3, -1.3], [-1.3, 2.7, -0.7], [0.2, -0.1, 0.0], [0.2, -0.2, -0.4], [-1.8, 2.0, 0.6]]}

**O=S(=O)(O)O[C@H]1CCC[C@@H](c2ccccc2)C1**

{"atoms": ["O", "S", "O", "O", "O", "C", "C", "C", "C", "C", "C", "C", "C", "C", "C", "C", "C", "H", "H", "H", "H", "H", "H", "H", "H", "H", "H", "H", "H", "H", "H", "H", "H"],
 "positions": [[2.502, -0.276, 4.059], [3.271, -0.401, 2.88], [4.623, 0.001, 2.797], [3.173, -1.933, 2.491], [2.548, 0.29, 1.686], [1.092, 0.137, 1.595], [0.423, 1.36, 2.181], [-1.088, 1.268, 1.98], [-1.439, 1.085, 0.507], [-0.743, -0.145, -0.081], [-1.084, -0.358, -1.534], [-1.748, -1.512, -1.947], [-2.062, -1.718, -3.287], [-1.713, -0.766, -4.237], [-1.053, 0.392, -3.838], [-0.741, 0.593, -2.499], [0.772, -0.047, 0.128], [3.882, -2.129, 1.866], [0.811, -0.755, 2.157], [0.814, 2.242, 1.667], [0.677, 1.445, 3.236], [-1.48, 0.423, 2.554], [-1.565, 2.164, 2.376], [-1.129, 1.972, -0.053], [-2.518, 0.989, 0.378], [-1.101, -1.022, 0.471], [-2.022, -2.257, -1.211], [-2.576, -2.62, -3.586], [-2.002, -0.955, -5.487], [-0.779, 1.138, -4.571], [-0.227, 1.499, -2.206], [1.17, 0.807, -0.425], [1.264, -0.943, -0.251]],
 "forces": [[-1.0, 0.3, 0.9], [0.9, -0.1, -0.6], [0.7, 0.6, 0.2], [-0.3, -1.1, -0.4], [-0.7, 0.8, -0.9], [-0.3, -0.2, 0.1], [-1.2, 1.1, 0.8], [0.7, 0.0, 1.0], [-0.3, 0.7, 1.4], [-2.1, -2.3, 0.2], [0.7, 0.2, -0.8], [3.5, 7.5, -1.9], [-7.5, -8.1, -19.9], [-80.3, -51.4, -347.6], [-2.0, 2.1, -23.2], [-4.1, -8.1, 2.0], [2.1, -1.6, 1.2], [0.1, -0.1, 0.2], [0.0, -0.3, 0.2], [0.3, -0.2, 0.3], [-0.3, -0.1, -1.0], [0.5, -0.3, -0.5], [-0.1, -0.1, -0.3], [-0.3, 0.9, -0.6], [0.6, 0.1, -0.2], [0.8, 1.0, -0.6], [-0.2, -1.1, -0.3], [-0.2, -0.7, 1.3], [89.7, 58.8, 389.5], [0.2, 0.2, 0.9], [0.5, 1.0, -1.1], [-0.2, 0.2, -0.2], [-0.1, 0.3, -0.3]]}

**NC[C@H]1C(=O)OC[C@H]1F**

{"atoms": ["N", "C", "C", "C", "O", "O", "C", "C", "F", "H", "H", "H", "H", "H", "H", "H", "H"],
 "positions": [[-2.015, -1.423, -0.619], [-1.493, -0.089, -0.336], [-0.101, -0.222, 0.258], [0.948, -0.641, -0.756], [0.812, -1.355, -1.706], [2.137, -0.071, -0.44], [1.997, 0.76, 0.72], [0.51, 1.025, 0.861], [0.173, 2.133, 0.094], [-2.956, -1.355, -0.98], [-1.448, -1.85, -1.341], [-2.142, 0.389, 0.399], [-1.445, 0.568, -1.208], [-0.125, -1.002, 1.024], [2.341, 0.293, 1.485], [2.557, 1.674, 0.556], [0.202, 1.232, 1.883]],
 "forces": [[-1.2, 1.1, 0.5], [-1.1, -1.6, 2.3], [-1.9, 2.8, -0.4], [4.5, 0.0, -6.2], [-0.9, 2.1, 4.4], [-2.0, -6.8, -10.8], [-214.4, 294.5, -459.3], [0.7, 6.4, -9.6], [-2.3, -0.1, 0.7], [0.6, -0.1, 0.2], [0.9, -0.6, -0.7], [1.1, -0.3, -1.1], [0.2, 0.4, -0.3], [-0.5, -1.6, 1.1], [221.1, -301.8, 485.8], [-4.5, 6.1, -7.7], [-0.4, -0.4, 1.0]]}

**[SiH3][C@H]1CC[C@H]1Br**

{"atoms": ["Si", "C", "C", "C", "C", "Br", "H", "H", "H", "H", "H", "H", "H", "H", "H"],
 "positions": [[-1.656, -0.419, -0.858], [0.182, -0.571, -0.518], [0.91, 0.81, -0.574], [0.826, 0.876, 0.969], [0.627, -0.64, 0.953], [-0.582, -1.404, 2.274], [-2.244, 0.652, -0.03], [-1.792, -0.04, -2.281], [-2.372, -1.686, -0.626], [0.676, -1.514, -1.279], [1.935, 0.711, -0.925], [0.42, 1.61, -1.127], [-0.081, 1.383, 1.292], [1.678, 1.259, 1.522], [1.556, -1.188, 1.079]],
 "forces": [[3.9, -14.6, -13.4], [130.5, -231.5, -185.7], [8.2, -6.0, -8.7], [-7.6, -2.2, -6.5], [9.5, -16.0, -3.4], [-0.1, 0.2, -1.8], [2.0, 1.5, 2.2], [-0.4, 0.9, 1.2], [0.3, 1.3, 1.0], [-144.2, 265.1, 213.5], [-1.4, 1.8, 1.9], [-0.3, -2.1, -1.0], [0.7, 0.3, 0.3], [1.2, -1.3, -0.1], [-2.0, 2.8, 0.7]]}

**C=C/C=C(\C(=O)CC)c1ccco1**

{"atoms": ["C", "C", "C", "C", "C", "O", "C", "C", "C", "C", "C", "C", "O", "H", "H", "H", "H", "H", "H", "H", "H", "H", "H", "H", "H"],
 "positions": [[-3.171, -1.409, 1.752], [-2.317, -0.754, 0.953], [-0.958, -0.436, 1.339], [-0.071, 0.193, 0.541], [-0.418, 0.591, -0.872], [-0.71, 1.733, -1.147], [-0.332, -0.505, -1.906], [-0.696, -0.038, -3.303], [1.277, 0.518, 0.944], [2.273, 1.206, 0.315], [3.392, 1.198, 1.203], [2.992, 0.511, 2.301], [1.708, 0.086, 2.164], [-4.181, -1.625, 1.438], [-2.871, -1.738, 2.738], [-2.656, -0.426, -0.023], [-0.649, -0.71, 2.341], [0.69, -0.895, -1.863], [-0.966, -1.328, -1.571], [-1.72, 0.327, -3.334], [-0.595, -0.853, -4.017], [0.142, 1.026, -3.71], [2.201, 1.678, -0.649], [4.356, 1.647, 1.049], [3.476, 0.248, 3.222]],
 "forces": [[-1.0, -1.5, 0.9], [-0.1, -1.0, 3.1], [1.7, 0.4, -0.6], [-1.0, -0.2, -2.0], [-1.4, 7.6, 4.4], [0.9, -5.9, 3.8], [22.7, 27.7, -16.4], [215.6, 259.7, -92.8], [-1.4, -0.8, 1.1], [2.2, 1.5, -0.9], [-3.1, -1.0, 1.4], [-1.7, 0.9, -3.1], [2.0, -0.3, 0.3], [0.7, 0.4, 0.1], [0.3, 0.9, -1.5], [-0.8, 0.5, -1.9], [-0.5, -0.1, -0.4], [-2.0, -0.5, 0.1], [-7.1, -2.3, -4.4], [14.9, 25.0, -7.8], [18.0, 18.1, -9.1], [-261.0, -329.6, 124.1], [0.1, -0.1, 0.1], [1.6, 0.7, -0.4], [0.4, -0.8, 1.8]]}